# Computed bond strengths (isolated molecules, 298.15 K, from a machine-learned potential, ±0.5 kcal/mol)

## N#Cc1ncncc1S(N)(=O)=O

bond	radicals formed	bond dissociation enthalpy (kcal/mol)
N-S	N#Cc1ncncc1[S](=O)=O + amino radical ([NH2])	81.1
C-S	N#Cc1[c]cncn1 + N[S](=O)=O	82.8
N-H	N#Cc1ncncc1S([NH])(=O)=O + hydrogen atom ([H])	108.9
C-H	N#Cc1ncn[c]c1S(N)(=O)=O + hydrogen atom ([H])	110.1
C-H	N#Cc1n[c]ncc1S(N)(=O)=O + hydrogen atom ([H])	110.4
C-C	[C]#N + NS(=O)(=O)c1[c]ncnc1	122.4

## CC(C)(C)c1coc(N)n1

bond	radicals formed	bond dissociation enthalpy (kcal/mol)
C-C	methyl radical ([CH3]) + C[C](C)c1coc(N)n1	76.3
N-H	CC(C)(C)c1coc([NH])n1 + hydrogen atom ([H])	88.0
C-H	[CH2]C(C)(C)c1coc(N)n1 + hydrogen atom ([H])	102.8
C-C	tert-butyl radical (C[C](C)C) + Nc1n[c]co1	108.7
C-N	CC(C)(C)c1co[c]n1 + amino radical ([NH2])	114.6
C-H	CC(C)(C)c1[c]oc(N)n1 + hydrogen atom ([H])	121.7

## COC(=O)CC(C)(C)N(C)C

bond	radicals formed	bond dissociation enthalpy (kcal/mol)
C-N	COC(=O)C[C](C)C + C[N]C	74.3
C-C	[CH2]C(=O)OC + C[C](C)N(C)C	76.6
C-N	C[N]C(C)(C)CC(=O)OC + methyl radical ([CH3])	76.7
C-C	COC(=O)C[C](C)N(C)C + methyl radical ([CH3])	79.6
C-O	methyl radical ([CH3]) + CN(C)C(C)(C)CC([O])=O	80.2
C-H	[CH2]N(C)C(C)(C)CC(=O)OC + hydrogen atom ([H])	91.9
C-C	CO[C]=O + [CH2]C(C)(C)N(C)C	93.6
C-H	COC(=O)[CH]C(C)(C)N(C)C + hydrogen atom ([H])	94.9
C-H	[CH2]OC(=O)CC(C)(C)N(C)C + hydrogen atom ([H])	99.3
C-O	methoxy radical (C[O]) + CN(C)C(C)(C)C[C]=O	100.1
C-H	[CH2]C(C)(CC(=O)OC)N(C)C + hydrogen atom ([H])	102.1